Bonds broken and formed (calculated, gas phase, 298.15 K, bond dissociation enthalpies in kJ/mol, ±2 kJ/mol)

COC(=O)c1ccc2c(Cl)c[nH]c2c1 + OO (hydrogen peroxide) → O=C(O)c1ccc2c(Cl)c[nH]c2c1 + COO (methyl hydroperoxide); broken C-O in COC(=O)c1ccc2c(Cl)c[nH]c2c1 419, O-O in OO (hydrogen peroxide) 210; formed C-O in O=C(O)c1ccc2c(Cl)c[nH]c2c1 457, O-O in COO (methyl hydroperoxide) 184; ΔH 629 - 641 = -12 kJ/mol

CC(C=[N+]=[N-])CC=O + C (methane) → CC=O (acetaldehyde) + CC(C)C=[N+]=[N-]; broken C-C in CC(C=[N+]=[N-])CC=O 354, C-H in C (methane) 438; formed C-C in CC=O (acetaldehyde) 353, C-H in CC(C)C=[N+]=[N-] 427; ΔH 792 - 780 = 12 kJ/mol

O=CCC(=O)C1CO1 + N (ammonia) → NC(=O)CC(=O)C1CO1 + [H][H] (hydrogen); broken C-H in O=CCC(=O)C1CO1 374, N-H in N (ammonia) 449; formed C-N in NC(=O)CC(=O)C1CO1 425, H-H in [H][H] (hydrogen) 435; ΔH 823 - 860 = -37 kJ/mol

C#CCC1CCC=C1S(C)(=O)=O + ClCl (chlorine) → CS(=O)(=O)C1=CCCC1Cl + C#CCCl (chloromethylacetylene); broken C-C in C#CCC1CCC=C1S(C)(=O)=O 276, Cl-Cl in ClCl (chlorine) 242; formed C-Cl in CS(=O)(=O)C1=CCCC1Cl 302, C-Cl in C#CCCl (chloromethylacetylene) 291; ΔH 518 - 593 = -75 kJ/mol